Computed reaction enthalpies from bond strengths (isolated molecules, 298.15 K, bond dissociation enthalpies in kcal/mol, from a machine-learned potential, ±0.5 kcal/mol)

ClCC1C=CCC=C1 + CCl (chloromethane) -> CC1C=CCC=C1 + ClCCl (dichloromethane)
Broken: C-C in ClCC1C=CCC=C1 64.1, C-Cl in CCl (chloromethane) 83.6
Formed: C-C in CC1C=CCC=C1 65.0, C-Cl in ClCCl (dichloromethane) 78.8
ΔH = 147.7 - 143.8 = 3.9 kcal/mol